Dissociation curves (computed, isolated molecules, molecules kept rigid in the shapes that they have in contact, zero with the same shapes far apart, ±0.004 eV)

C#CN1CC1 and toluene (Cc1ccccc1), C···C

distance (Å): energy (eV)
3.00: -0.107
3.20: -0.190
3.40: -0.209
3.60: -0.198
3.80: -0.175
4.10: -0.136
4.40: -0.102
4.90: -0.061
5.40: -0.036
6.40: -0.013
7.40: -0.006
9.40: -0.001

C=CC[C@@H](N)O and methanethiol (CS), C···S

3.29: -0.106
3.49: -0.151
3.69: -0.162
3.89: -0.155
4.09: -0.139
4.39: -0.111
4.69: -0.085
5.19: -0.051
5.69: -0.030
6.69: -0.011
7.69: -0.004
9.69: -0.001